## Geometry, computed (gas phase, Å, at the energy minimum)

### C#CNNc1cncc2c(S)c3c(C)cc(C)cc3cc12, C17H15N3S

36
C#CNNc1cncc2c(S)c3c(C)cc(C)cc3cc12
C 3.9698 0.9241 0.5643
H -3.8395 2.0422 -2.1629
H 1.5052 -3.7973 3.0375
H 3.1708 -3.6844 2.4599
S 1.8930 3.1311 -0.0568
C -0.8769 -0.4828 0.2878
C 1.3900 0.4398 0.5921
H -5.3818 -0.5985 -1.2215
N -3.4133 -0.3530 -0.9718
C -1.2582 0.6282 -0.4543
H -1.5824 -1.2768 0.4914
C 2.9886 -0.9934 1.7238
C 1.9863 -1.9376 2.0794
C -0.3643 1.7289 -0.5568
C -4.5229 -0.6408 -3.0235
C 0.9329 1.6384 -0.0071
H 2.4347 2.9852 1.1531
C 2.7505 0.1448 1.0000
H -2.9340 -1.2186 -1.1939
C -2.5419 0.7518 -1.0758
N -2.0417 3.0043 -1.7434
H -0.2257 3.7809 -1.2772
H 4.1653 1.8015 1.1781
H 4.8383 0.2731 0.6430
H 2.6853 -2.8125 3.9057
C 0.4084 -0.5887 0.8180
C -2.8768 1.9235 -1.6912
H -0.0516 -2.4656 1.7767
C 2.3526 -3.1261 2.9157
C -4.4096 -0.9659 -4.1789
N -4.5972 -0.2312 -1.7335
C -0.8561 2.9048 -1.2090
H 4.0120 -1.2127 2.0058
H -4.3280 -1.2368 -5.2010
H 3.8858 1.2614 -0.4651
C 0.7325 -1.7416 1.5917

Rotational constants (GHz): 0.451, 0.184, 0.138

### CC(C)(C)CC(=O)OC(=O)CCCO, C10H18O4

32
CC(C)(C)CC(=O)OC(=O)CCCO
C 0.6982 2.8004 -0.1361
H 2.2065 -2.6385 -0.4886
H 2.2334 -2.8977 -2.2321
C -0.3645 3.0766 2.1005
C 0.4113 -3.5314 -1.2614
H 0.5638 3.4909 2.4951
H 1.6945 1.3223 1.9547
C -1.2769 0.5128 -0.5988
C -1.3733 -1.8569 -0.8502
H 1.6329 3.2007 0.2589
H -2.0050 1.1704 1.2840
H -1.3317 -3.7824 -0.0140
C 0.7740 0.9333 1.5178
O -1.3877 -0.7429 -0.0284
O -1.9543 -1.9006 -1.8918
H -0.8942 2.5899 2.9207
C -1.4265 1.5718 0.4532
H 0.2351 0.3849 2.2922
H -0.9782 3.9040 1.7410
C 1.6015 -2.5942 -1.3942
H 0.1166 3.6305 -0.5394
C -0.0670 2.0878 0.9761
C -0.6053 -3.0038 -0.2488
H -1.9717 2.4022 0.0047
H 0.7717 -4.5131 -0.9506
H -0.0892 -3.6580 -2.2223
O -1.0216 0.6954 -1.7515
H 1.0454 0.2337 0.7262
H -0.1224 -2.6881 0.6735
H 0.9351 2.1238 -0.9551
H 0.7315 -1.0911 -2.3262
O 1.2179 -1.2328 -1.5088

Rotational constants (GHz): 1.200, 0.412, 0.379

### COC/C=C/C=C\C=C\c1ccc([N+](=O)[O-])cc1, C14H15NO3

33
COC/C=C/C=C\C=C\c1ccc([N+](=O)[O-])cc1
C 2.4279 1.9932 0.2847
C -3.0722 0.6060 2.6950
C -0.8978 1.2653 1.7496
H 3.5138 -1.1800 -4.7630
H 0.2113 0.3856 0.1918
C 3.8331 1.0411 -1.4733
C 0.1783 1.1616 0.9452
C -4.2185 -0.1738 2.7261
H -3.5778 -2.1568 0.0491
C -3.4171 -1.3805 0.7802
H 4.3552 0.6408 -3.4970
H 1.2492 2.8206 1.8055
H 4.6006 1.7764 -1.2555
H 4.2503 -2.3080 -3.6028
O 3.0853 -0.8097 -2.7704
H -4.9829 -0.0316 3.4732
O -6.4098 -1.7624 2.6506
H -2.9348 1.3778 3.4402
C 2.6917 1.0386 -0.7718
N -5.5763 -1.9912 1.7855
C -4.3712 -1.1591 1.7649
C 4.1500 0.0843 -2.5713
H -0.8996 2.0453 2.5041
C -2.0836 0.4139 1.7218
C 3.3598 -1.7104 -3.8187
C 1.3123 2.0493 1.0469
H 3.2051 2.7253 0.4713
H 5.0682 -0.4687 -2.3275
H 1.9486 0.2913 -1.0128
O -5.6770 -2.8657 0.9365
H 2.5015 -2.3682 -3.9135
C -2.2809 -0.5914 0.7631
H -1.5429 -0.7589 -0.0076

Rotational constants (GHz): 0.740, 0.125, 0.107